Deprotonation enthalpies, calculated (isolated molecules, 298.15 K, machine-learned potential, ±0.5 kcal/mol):

**N#Cn1cc2ncc3c(c2c1C(=O)c1ccncc1)NCCCC3**

ion formed: atom, deprotonation enthalpy (kcal/mol)
- N#Cn1cc2ncc3c(c2c1C(=O)c1ccncc1)[N-]CCCC3: N, 340.8

**O=CCS(=O)(=O)NCS**

- O=CCS(=O)(=O)NC[S-]: S, 329.6
- O=C[CH-]S(=O)(=O)NCS: C, 330.3
- O=CCS(=O)(=O)[N-]CS: N, 331.5

**O=C(O)C(CC1CC1)C(=O)NCC1CC1**

- O=C([O-])C(CC1CC1)C(=O)NCC1CC1: O, 330.0
- O=C(O)C(CC1CC1)C(=O)[N-]CC1CC1: N, 336.2
- O=C(O)[C-](CC1CC1)C(=O)NCC1CC1: C, 341.5

**COC(C)CCO**

- COC(C)CC[O-]: O, 375.2

**NC(=O)C1CCN(O)C(=O)C1**

- [NH-]C(=O)C1CCN(O)C(=O)C1: N, 348.7
- NC(=O)C1CCN([O-])C(=O)C1: O, 353.8
- NC(=O)C1[CH-]C(=O)N(O)CC1: C, 354.1
- NC(=O)[C-]1CCN(O)C(=O)C1: C, 362.3

**O=S1(=O)CCC=C1CCO**

- O=S1(=O)[CH-]CC=C1CCO: C, 365.5
- O=S1(=O)CCC=C1CC[O-]: O, 365.6

**CC(=O)COP(=O)(O)OP(=O)(O)O**

- CC(=O)COP(=O)([O-])OP(=O)(O)O: O, 314.5
- CC(=O)COP(=O)(O)OP(=O)([O-])O: O, 314.5

**CP(C)CC(=O)C=CO**

- CP(C)CC(=O)C=C[O-]: O, 338.6
- CP(C)[CH-]C(=O)C=CO: C, 347.7